Computed tautomeric equilibria (gas phase, 298.15 K, ±1.5 kJ/mol)

tautomer A,tautomer B,ΔH (A to B) (kJ/mol),ΔG (A to B) (kJ/mol)
O=NCCCC(=O)O,O=NCCC=C(O)O,97.1,100.0
O=NCCCC(=O)O,O=C(O)CCC=NO,-65.5,-63.6
O=NCCCC(=O)O,ON=CCC=C(O)O,28.3,33.0
C=CCNC(=O)OCN,C=CCN=C(O)OCN,78.2,79.6
CN(CN)C(=O)CS,CN(CN)C(O)=CS,71.7,74.7
CN(CN)C(=O)CS,CN(CN)C(O)C=S,112.8,119.3
CCC(=O)C=CCl,CC=C(O)C=CCl,35.3,34.7
NCOC(=O)C(N)N,N=C(N)C(O)OCN,39.3,39.2
NCOC(=O)C(N)N,NCOC(O)=C(N)N,96.6,96.5
CC(=O)CC=CP,C=C(O)CC=CP,47.5,50.3
CC(=O)CC=CP,CC(O)=CC=CP,23.9,25.9